## Computed isomers of C12H20Si (isolated molecules, 298.15 K, from a machine-learned potential, ±0.6 kcal/mol)

isomer: enthalpy above the lowest of these (kcal/mol)
- C[Si](C)(C)/C=C/C=C/C=C/C1CC1: 58.1
- CC#C[C@@H]1CCC=C[C@H]1[Si](C)(C)C: 50.7
- C=C(C)/C=C/C=C/C=C/[Si](C)(C)C: 44.3
- Cc1ccc([SiH2]CC(C)(C)C)cc1: 23.2
- CC(C)(C)C[SiH2]Cc1ccccc1: 23.0
- CC(C)(c1ccccc1)[Si](C)(C)C: 5.0
- C[Si](C)(C)CCCc1ccccc1: 4.8
- CC[C@@H](c1ccccc1)[Si](C)(C)C: 3.8
- CC(C)c1ccccc1[Si](C)(C)C: 3.6
- CC(C)c1cccc([Si](C)(C)C)c1: 2.2
- CC(C)c1ccc([Si](C)(C)C)cc1: 2.1
- CCc1cccc(C[Si](C)(C)C)c1: 0.0